Effects of one substituent, calculated (isolated molecules, 298.15 K, machine-learned potential, ±0.03 eV)

Bond dissociation enthalpy:

substituent: molecule; product; bond dissociation enthalpy (eV)
- phenyl: c1ccc(CCCCCCc2ccccc2)cc1; [CH](CCCCCc1ccccc1)c1ccccc1 + [H]; 3.874
- mercapto: SCCCCCCc1ccccc1; S[CH]CCCCCc1ccccc1 + [H]; 4.076
- hydroxymethyl: OCCCCCCCc1ccccc1; OC[CH]CCCCCc1ccccc1 + [H]; 4.239
- trifluoromethyl: FC(F)(F)CCCCCCc1ccccc1; FC(F)(F)[CH]CCCCCc1ccccc1 + [H]; 4.413
- ethyl: CCCCCCCCc1ccccc1; CC[CH]CCCCCc1ccccc1 + [H]; 4.268
- hydroxy: OCCCCCCc1ccccc1; O[CH]CCCCCc1ccccc1 + [H]; 4.124
- methylsulfonyl: CS(=O)(=O)CCCCCCc1ccccc1; CS(=O)(=O)[CH]CCCCCc1ccccc1 + [H]; 4.308
- dimethylamino: CN(C)CCCCCCc1ccccc1; CN(C)[CH]CCCCCc1ccccc1 + [H]; 3.948
- methoxy: COCCCCCCc1ccccc1; CO[CH]CCCCCc1ccccc1 + [H]; 4.109
- aminomethyl: NCCCCCCCc1ccccc1; NC[CH]CCCCCc1ccccc1 + [H]; 4.254
- carbamoyl: NC(=O)CCCCCCc1ccccc1; NC(=O)[CH]CCCCCc1ccccc1 + [H]; 4.154
- chloro: ClCCCCCCc1ccccc1; Cl[CH]CCCCCc1ccccc1 + [H]; 4.220
- methoxycarbonyl: COC(=O)CCCCCCc1ccccc1; COC(=O)[CH]CCCCCc1ccccc1 + [H]; 4.063
- ethynyl: C#CCCCCCCc1ccccc1; C#C[CH]CCCCCc1ccccc1 + [H]; 3.866
- acetamido: CC(=O)NCCCCCCc1ccccc1; CC(=O)N[CH]CCCCCc1ccccc1 + [H]; 4.004
- formyl: O=CCCCCCCc1ccccc1; O=C[CH]CCCCCc1ccccc1 + [H]; 3.923
- vinyl: C=CCCCCCCc1ccccc1; C=C[CH]CCCCCc1ccccc1 + [H]; 3.707
- acetoxy: CC(=O)OCCCCCCc1ccccc1; CC(=O)O[CH]CCCCCc1ccccc1 + [H]; 4.163
- carboxy: O=C(O)CCCCCCc1ccccc1; O=C(O)[CH]CCCCCc1ccccc1 + [H]; 4.076
- cyclopropyl: c1ccc(CCCCCCC2CC2)cc1; [CH](CCCCCc1ccccc1)C1CC1 + [H]; 4.133

Proton affinity:

substituent: molecule; product; proton affinity (eV)
- acetoxy: CC(=O)Oc1cccc(OP(=O)(O)O)c1; CC(=O)Oc1cccc([OH+]P(=O)(O)O)c1; 7.860
- carbamoyl: NC(=O)c1cccc(OP(=O)(O)O)c1; NC(=O)c1cccc([OH+]P(=O)(O)O)c1; 7.587
- 4-aminophenyl: Nc1ccc(-c2cccc(OP(=O)(O)O)c2)cc1; Nc1ccc(-c2cccc([OH+]P(=O)(O)O)c2)cc1; 7.832
- difluoromethyl: O=P(O)(O)Oc1cccc(C(F)F)c1; O=P(O)(O)[OH+]c1cccc(C(F)F)c1; 7.509
- cyanomethyl: N#CCc1cccc(OP(=O)(O)O)c1; N#CCc1cccc([OH+]P(=O)(O)O)c1; 7.590
- cyano: N#Cc1cccc(OP(=O)(O)O)c1; N#Cc1cccc([OH+]P(=O)(O)O)c1; 7.266
- ethyl: CCc1cccc(OP(=O)(O)O)c1; CCc1cccc([OH+]P(=O)(O)O)c1; 7.730
- methylsulfinyl: CS(=O)c1cccc(OP(=O)(O)O)c1; CS(=O)c1cccc([OH+]P(=O)(O)O)c1; 7.593
- acetamido: CC(=O)Nc1cccc(OP(=O)(O)O)c1; CC(=O)Nc1cccc([OH+]P(=O)(O)O)c1; 8.074
- dimethylphosphino: CP(C)c1cccc(OP(=O)(O)O)c1; CP(C)c1cccc([OH+]P(=O)(O)O)c1; 7.707
- carboxy: O=C(O)c1cccc(OP(=O)(O)O)c1; O=C(O)c1cccc([OH+]P(=O)(O)O)c1; 7.545
- methylsulfonyl: CS(=O)(=O)c1cccc(OP(=O)(O)O)c1; CS(=O)(=O)c1cccc([OH+]P(=O)(O)O)c1; 7.421
- benzyl: O=P(O)(O)Oc1cccc(Cc2ccccc2)c1; O=P(O)(O)[OH+]c1cccc(Cc2ccccc2)c1; 7.864
- phenoxy: O=P(O)(O)Oc1cccc(Oc2ccccc2)c1; O=P(O)(O)[OH+]c1cccc(Oc2ccccc2)c1; 7.737
- propargyl: C#CCc1cccc(OP(=O)(O)O)c1; C#CCc1cccc([OH+]P(=O)(O)O)c1; 7.713
- vinyl: C=Cc1cccc(OP(=O)(O)O)c1; C=Cc1cccc([OH+]P(=O)(O)O)c1; 7.673
- tert-butyl: CC(C)(C)c1cccc(OP(=O)(O)O)c1; CC(C)(C)c1cccc([OH+]P(=O)(O)O)c1; 7.762
- bromo: O=P(O)(O)Oc1cccc(Br)c1; O=P(O)(O)[OH+]c1cccc(Br)c1; 7.497
- acetyl: CC(=O)c1cccc(OP(=O)(O)O)c1; CC(=O)c1cccc([OH+]P(=O)(O)O)c1; 7.481
- 4-methylphenyl: Cc1ccc(-c2cccc(OP(=O)(O)O)c2)cc1; Cc1ccc(-c2cccc([OH+]P(=O)(O)O)c2)cc1; 7.759

- methylsulfonyl: CC(=O)c1ccc(S(C)(=O)=O)cn1; CC(=O)c1ccc(S(C)(=O)=O)c[nH+]1; 9.313
- isopropyl: CC(=O)c1ccc(C(C)C)cn1; CC(=O)c1ccc(C(C)C)c[nH+]1; 9.826
- methyl: CC(=O)c1ccc(C)cn1; CC(=O)c1ccc(C)c[nH+]1; 9.759
- tert-butyl: CC(=O)c1ccc(C(C)(C)C)cn1; CC(=O)c1ccc(C(C)(C)C)c[nH+]1; 9.882
- dimethylamino: CC(=O)c1ccc(N(C)C)cn1; CC(=O)c1ccc(N(C)C)c[nH+]1; 10.090
- ethyl: CCc1ccc(C(C)=O)nc1; CCc1ccc(C(C)=O)[nH+]c1; 9.794
- chloro: CC(=O)c1ccc(Cl)cn1; CC(=O)c1ccc(Cl)c[nH+]1; 9.409
- nitro: CC(=O)c1ccc([N+](=O)[O-])cn1; CC(=O)c1ccc([N+](=O)[O-])c[nH+]1; 9.084
- amino: CC(=O)c1ccc(N)cn1; CC(=O)c1ccc(N)c[nH+]1; 9.873
- vinyl: C=Cc1ccc(C(C)=O)nc1; C=Cc1ccc(C(C)=O)[nH+]c1; 9.713
- H: CC(=O)c1ccccn1 (2-acetylpyridine); CC(=O)c1cccc[nH+]1; 9.629
- phenyl: CC(=O)c1ccc(-c2ccccc2)cn1; CC(=O)c1ccc(-c2ccccc2)c[nH+]1; 9.816
- aminomethyl: CC(=O)c1ccc(CN)cn1; CC(=O)c1ccc(CN)c[nH+]1; 9.906
- ethynyl: C#Cc1ccc(C(C)=O)nc1; C#Cc1ccc(C(C)=O)[nH+]c1; 9.564
- cyclopropyl: CC(=O)c1ccc(C2CC2)cn1; CC(=O)c1ccc(C2CC2)c[nH+]1; 9.841
- methylthio: CSc1ccc(C(C)=O)nc1; CSc1ccc(C(C)=O)[nH+]c1; 9.755
- hydroxymethyl: CC(=O)c1ccc(CO)cn1; CC(=O)c1ccc(CO)c[nH+]1; 9.822
- hydroxy: CC(=O)c1ccc(O)cn1; CC(=O)c1ccc(O)c[nH+]1; 9.630
- fluoro: CC(=O)c1ccc(F)cn1; CC(=O)c1ccc(F)c[nH+]1; 9.360
- bromo: CC(=O)c1ccc(Br)cn1; CC(=O)c1ccc(Br)c[nH+]1; 9.433